**Conformers, calculated (gas phase, atoms numbered as in the SMILES, hydrogens last, machine-learned potential, ±0.4 kJ/mol)**

C=CO[C@@H](/C=C/CF)COC:

conformer,shape,ΔE (kJ/mol)
1,C1-C2-O3-C4 -8°; C2-O3-C4-C5 83°; O3-C4-C5-C6 8°; C5-C6-C7-F8 -2°; O3-C4-C9-O10 72°,0.00
2,C1-C2-O3-C4 -7°; C2-O3-C4-C5 83°; O3-C4-C5-C6 3°; C5-C6-C7-F8 120°; O3-C4-C9-O10 178°,0.31
3,C1-C2-O3-C4 -177°; C2-O3-C4-C5 78°; O3-C4-C5-C6 4°; C5-C6-C7-F8 121°; O3-C4-C9-O10 178°,3.59
4,C1-C2-O3-C4 0°; C2-O3-C4-C5 77°; O3-C4-C5-C6 -131°; C5-C6-C7-F8 124°; O3-C4-C9-O10 -70°,4.05
5,C1-C2-O3-C4 -8°; C2-O3-C4-C5 82°; O3-C4-C5-C6 9°; C5-C6-C7-F8 -1°; O3-C4-C9-O10 68°,4.10

ON[C@@H]1CCC[C@@H](C#C[C@H]2CCC[C@@H](C(F)(F)F)C2)C1:

conformer,shape,ΔE (kJ/mol)
1,H21-O1-N2-C3 124°; O1-N2-C3-C4 -73°; C13-C14-C15-F16 62°; N2 on C3 equatorial; C8 on C7 axial; C9 on C10 equatorial; C15 on C14 equatorial,0.00
2,H21-O1-N2-C3 124°; O1-N2-C3-C4 179°; C13-C14-C15-F16 -58°; N2 on C3 equatorial; C8 on C7 axial; C9 on C10 equatorial; C15 on C14 equatorial,1.75
3,H21-O1-N2-C3 126°; O1-N2-C3-C4 -72°; C13-C14-C15-F16 62°; N2 on C3 axial; C8 on C7 equatorial; C9 on C10 equatorial; C15 on C14 equatorial,1.82
4,H21-O1-N2-C3 125°; O1-N2-C3-C4 55°; C13-C14-C15-F16 -58°; N2 on C3 equatorial; C8 on C7 axial; C9 on C10 equatorial; C15 on C14 equatorial,2.43
5,H21-O1-N2-C3 124°; O1-N2-C3-C4 178°; C13-C14-C15-F16 -177°; N2 on C3 axial; C8 on C7 equatorial; C9 on C10 equatorial; C15 on C14 equatorial,6.59

ON[C@@H]1CCC[C@H](C#C[C@@H]2CCC[C@@H](C(F)(F)F)C2)C1:

conformer,shape,ΔE (kJ/mol)
1,H21-O1-N2-C3 -125°; O1-N2-C3-C4 -165°; C13-C14-C15-F16 -57°; N2 on C3 equatorial; C8 on C7 equatorial; C9 on C10 equatorial; C15 on C14 axial,0.00
2,H21-O1-N2-C3 -125°; O1-N2-C3-C4 -56°; C13-C14-C15-F16 -57°; N2 on C3 equatorial; C8 on C7 equatorial; C9 on C10 equatorial; C15 on C14 axial,2.11
3,H21-O1-N2-C3 -125°; O1-N2-C3-C4 -56°; C13-C14-C15-F16 64°; N2 on C3 equatorial; C8 on C7 equatorial; C9 on C10 equatorial; C15 on C14 axial,2.18
4,H21-O1-N2-C3 -124°; O1-N2-C3-C4 71°; C13-C14-C15-F16 -176°; N2 on C3 equatorial; C8 on C7 equatorial; C9 on C10 equatorial; C15 on C14 axial,3.53
5,H21-O1-N2-C3 -124°; O1-N2-C3-C4 -165°; C13-C14-C15-F16 -63°,15.93

COC(=O)[C@@H]1CCC[C@@H](C)CNC1:

conformer,shape,ΔE (kJ/mol)
1,C1-O2-C3-O4 -2°; O2-C3-C5-C6 -79°,0.00
2,C1-O2-C3-O4 1°; O2-C3-C5-C6 73°,3.09
3,C1-O2-C3-O4 0°; O2-C3-C5-C6 62°,3.33
4,C1-O2-C3-O4 1°; O2-C3-C5-C6 -151°,8.09
5,C1-O2-C3-O4 1°; O2-C3-C5-C6 -139°,8.51

FC(F)(F)ONc1cnccn1:

conformer,shape,ΔE (kJ/mol)
1,F1-C2-O5-N6 -180°; C2-O5-N6-C7 126°; O5-N6-C7-C8 -37°,0.00
2,F1-C2-O5-N6 -178°; C2-O5-N6-C7 121°; O5-N6-C7-C8 150°,13.20
3,F1-C2-O5-N6 58°; C2-O5-N6-C7 82°; O5-N6-C7-C8 35°,13.94
4,F1-C2-O5-N6 178°; C2-O5-N6-C7 83°; O5-N6-C7-C8 -155°,26.45

CCC(=O)S:

conformer,shape,ΔE (kJ/mol)
1,C1-C2-C3-O4 1°; C2-C3-S5-H11 -180°,0.00
2,C1-C2-C3-O4 -78°; C2-C3-S5-H11 -175°,2.29
3,C1-C2-C3-O4 0°; C2-C3-S5-H11 -1°,3.48
4,C1-C2-C3-O4 95°; C2-C3-S5-H11 -4°,7.57